# Bond lengths and angles (computed, isolated molecules, atoms numbered as in the SMILES, hydrogens last)

## CC(=O)[C@@H](CO[C@H]1SC[C@@H](C#N)[C@@H](C(C)C)S1)P(C)C

bond     length (Å)
C1-C2    1.503
C2=O3    1.212
C2-C4    1.519
C4-C5    1.514
C5-O6    1.428
O6-C7    1.393
C7-S8    1.824
S8-C9    1.800
C9-C10   1.542
C10-C11  1.467
C11#N12  1.157
C10-C13  1.542
C13-C14  1.534
C14-C15  1.525
C14-C16  1.528
C13-S17  1.818
C4-P18   1.868
P18-C19  1.838
P18-C20  1.838
S17-C7   1.836

angle       value (degrees)
C1-C2-O3    122.4
C1-C2-C4    116.8
O3-C2-C4    120.8
C2-C4-C5    109.9
C2-C4-P18   109.5
C5-C4-P18   108.7
C4-C5-O6    106.8
C5-O6-C7    116.3
O6-C7-S8    115.6
O6-C7-S17   108.9
S8-C7-S17   112.9
C7-S8-C9    100.2
S8-C9-C10   112.7
C9-C10-C11  108.0

## CC(=O)[C@@H](COc1ccccc1)[C@H](C)c1[nH]ncc1CCO

bond     length (Å)
C1-C2    1.508
C2=O3    1.213
C2-C4    1.524
C4-C5    1.524
C5-O6    1.423
O6-C7    1.370
C7:C8    1.394
C8:C9    1.386
C9:C10   1.394
C10:C11  1.387
C11:C12  1.394
C4-C13   1.541
C13-C14  1.532
C13-C15  1.500
C15:N16  1.353
N16:N17  1.341
N17:C18  1.328
C18:C19  1.412
C19-C20  1.495
C20-C21  1.525
C21-O22  1.416
C12:C7   1.390
C19:C15  1.387

angle       value (degrees)
C1-C2-O3    120.5
C1-C2-C4    116.5
O3-C2-C4    122.9
C2-C4-C5    109.0
C2-C4-C13   116.7
C5-C4-C13   113.8
C4-C5-O6    107.3
C5-O6-C7    117.4
O6-C7-C8    115.5
O6-C7-C12   123.8
C8-C7-C12   120.7
C7-C8-C9    119.6
C8-C9-C10   120.4
C9-C10-C11  119.4

## CC(=O)[C@@H](COc1nc(C#N)n[nH]1)[C@@H]1CCCN1

bond     length (Å)
C1-C2    1.502
C2=O3    1.213
C2-C4    1.525
C4-C5    1.525
C5-O6    1.444
O6-C7    1.320
C7:N8    1.314
N8:C9    1.368
C9-C10   1.430
C10#N11  1.156
C9:N12   1.318
N12:N13  1.355
C4-C14   1.520
C14-C15  1.536
C15-C16  1.545
C16-C17  1.530
C17-N18  1.461
N13:C7   1.345
N18-C14  1.461

angle      value (degrees)
C1-C2-O3   122.7
C1-C2-C4   116.2
O3-C2-C4   121.1
C2-C4-C5   106.0
C2-C4-C14  111.9
C5-C4-C14  112.9
C4-C5-O6   112.2
C5-O6-C7   114.6
O6-C7-N8   128.7
O6-C7-N13  120.4
N8-C7-N13  110.9
C7-N8-C9   101.5
N8-C9-C10  122.4
N8-C9-N12  116.1